Electron affinities of radicals, calculated (gas phase, 298.15 K, machine-learned potential, ±0.4 kcal/mol)

| radical | anion | electron affinity (kcal/mol) |
| --- | --- | --- |
| [C]#CCC=NCS | [C-]#CCC=NCS | 77.5 |
| C#CCC=NC[S] | C#CCC=NC[S-] | 53.9 |